Distorted molecules, calculated positions (nm) and forces (kJ/mol/nm, ±9). Atoms in the order of the SMILES, hydrogens last

**C=CCO/C=C/c1ccc(Cl)cc1**

Energy above the relaxed shape: 900.4 kJ/mol

C1: at (-0.0591, -0.4975, 0.0375); force (-2771, 12853, -3313)
C2: at (0.0336, -0.4077, 0.0751); force (-2259, -369, -518)
C3: at (0.0330, -0.2557, 0.0561); force (4510, -5939, 2014)
O4: at (-0.0729, -0.2367, -0.0153); force (-3391, 6312, -1595)
C5: at (-0.0738, -0.0960, -0.0312); force (1671, 4011, 586)
C6: at (0.0232, 0.0167, -0.0006); force (-49, -15751, 1225)
C7: at (0.0196, 0.1414, 0.0041); force (-120, 14525, -3310)
C8: at (-0.1116, 0.2274, -0.0099); force (2376, -15261, 2441)
C9: at (-0.1195, 0.3401, -0.0451); force (501, 14906, -2362)
C10: at (0.0075, 0.4296, -0.0577); force (-5490, -3594, 714)
Cl11: at (-0.0263, 0.5766, -0.1077); force (-496, 4410, -1086)
C12: at (0.1235, 0.3754, -0.0537); force (3132, -5446, 7)
C13: at (0.1385, 0.2253, -0.0423); force (-9205, 3076, 2499)
H14: at (-0.1614, -0.4452, -0.0191); force (2698, -1525, 1709)
H15: at (-0.0737, -0.5859, 0.0519); force (-408, -9685, 1563)
H16: at (0.1182, -0.4551, 0.1004); force (3254, -955, 1672)
H17: at (0.0651, -0.2039, 0.1466); force (-1390, 343, 426)
H18: at (0.1211, -0.2472, -0.0013); force (1348, 638, -1161)
H19: at (-0.1603, -0.0404, -0.0414); force (-2664, -616, -1052)
H20: at (0.1074, -0.0325, 0.0501); force (656, 589, -761)
H21: at (-0.1923, 0.1571, -0.0263); force (-725, 305, 887)
H22: at (-0.2139, 0.4023, -0.0493); force (980, -1048, -437)
H23: at (0.2084, 0.4253, -0.0854); force (1524, 1077, -234)
H24: at (0.2207, 0.1794, -0.0333); force (6319, -2854, 87)

**NC(=O)N(C(=O)O)c1ccco1**

Energy above the relaxed shape: 50.9 kJ/mol

N1: at (0.1760, 0.1118, -0.0759); force (0, 55, 8)
C2: at (0.1554, -0.0186, -0.1020); force (-256, -41, 51)
O3: at (0.2346, -0.0854, -0.1676); force (49, -2, 38)
N4: at (0.0379, -0.0729, -0.0496); force (-1259, 1109, 379)
C5: at (0.0001, -0.2108, -0.0645); force (-77, 284, 100)
O6: at (-0.1010, -0.2499, -0.0141); force (-34, -18, -14)
O7: at (0.0828, -0.2845, -0.1353); force (15, -11, 27)
C8: at (-0.0548, 0.0115, 0.0278); force (7632, -6278, 1340)
C9: at (-0.1496, 0.0875, 0.0008); force (-4749, 3751, -1634)
C10: at (-0.1957, 0.1385, 0.1263); force (-276, 300, 698)
C11: at (-0.1165, 0.0822, 0.2209); force (-123, 118, 135)
O12: at (-0.0240, 0.0006, 0.1642); force (-858, 616, -1161)
H13: at (0.1079, 0.1681, -0.0287); force (53, 2, 0)
H14: at (0.2587, 0.1531, -0.1146); force (-13, 8, 1)
H15: at (0.1588, -0.2278, -0.1639); force (7, 8, -7)
H16: at (-0.1887, 0.1070, -0.0975); force (-55, 58, 45)
H17: at (-0.2771, 0.2066, 0.1436); force (-5, -2, -16)
H18: at (-0.1132, 0.0894, 0.3280); force (-50, 43, 11)